Enthalpies of isomers, computed (isolated molecules, 298.15 K)

C14H20N4O2S (±1.3 kJ/mol):

isomer,ΔH relative to the lowest isomer listed (kJ/mol)
N#C[C@H]1CS[C@@H]2CC[C@]2(CC[C@H](CCO)c2nnon2)C1,0
N#C[C@H]1CS[C@H]2CC[C@@]2(CC[C@H](CCO)c2nnon2)C1,2
N#C[C@H]1CS[C@@H]2CC[C@]2(CC[C@@H](CCO)c2nnon2)C1,3
N#C[C@H]1CS[C@H]2CC[C@]2(CC[C@@H](CCO)c2nnon2)C1,50

C8H9NO5 (±1 kJ/mol):

isomer,ΔH relative to the lowest isomer listed (kJ/mol)
CC(=O)C[C@H]1C(=O)NC(=O)[C@@H]1C(=O)O,0
CC(=O)C[C@H]1C(=O)NC(=O)[C@H]1C(=O)O,2

C6H7N (±0.7 kJ/mol):

isomer,ΔH relative to the lowest isomer listed (kJ/mol)
C=CC/C=C\C#N,0
C=CC/C=C/C#N,1

C5H5F2N3 (±1.9 kJ/mol):

isomer,ΔH relative to the lowest isomer listed (kJ/mol)
Nc1ncncc1C(F)F,0
FC(F)Nc1ccncn1,9
N#CC[C@](N)(C#N)C(F)F,95

C6H7NO5 (±0.9 kJ/mol):

isomer,ΔH relative to the lowest isomer listed (kJ/mol)
O=C(O)[C@H]1CC[C@H]([N+](=O)[O-])C1=O,0
O=C(O)[C@H]1CC[C@@H]([N+](=O)[O-])C1=O,2

C9H9NO2 (±0.9 kJ/mol):

isomer,ΔH relative to the lowest isomer listed (kJ/mol)
N#CC/C=C/[C@H](O)c1ccco1,0
N#CC/C=C\[C@H](O)c1ccco1,10

C3H8BNO2 (±1.4 kJ/mol):

isomer,ΔH relative to the lowest isomer listed (kJ/mol)
C[C@H]1N[C@@H]1B(O)O,0
OB(O)[C@H]1CCN1,18

C12H21N7O2S (±1.3 kJ/mol):

isomer,ΔH relative to the lowest isomer listed (kJ/mol)
CS(=O)(=O)[C@]12CCC[C@H]1C[C@H]([C@@H](N)/N=N/c1nnn[nH]1)CC2,0
CS(=O)(=O)[C@]12CCC[C@@H]1C[C@H]([C@H](N)/N=N/c1nnn[nH]1)CC2,20
CS(=O)(=O)[C@]12CCC[C@H]1C[C@H]([C@@H](N)/N=N\c1nnn[nH]1)CC2,51